Calculated bonds broken and formed (isolated molecules, 298.15 K, bond dissociation enthalpies in kJ/mol, machine-learned potential, ±2 kJ/mol)

NCC(O)C(=O)OCS + ClCl → NCC(O)C(=O)OC(S)Cl + Cl; broken C-H in NCC(O)C(=O)OCS 414, Cl-Cl in ClCl 242; formed C-Cl in NCC(O)C(=O)OC(S)Cl 330, H-Cl in Cl 431; ΔH 656 - 761 = -105 kJ/mol

C=CCC(O)C=CCN + Cl → C=CCC(Cl)C=CCN + O; broken C-O in C=CCC(O)C=CCN 345, Cl-H in Cl 431; formed C-Cl in C=CCC(Cl)C=CCN 299, O-H in O 496; ΔH 776 - 795 = -19 kJ/mol

C=CC(OCC=COC(C)=O)SC + N → CN + C=CC(S)OCC=COC(C)=O; broken C-S in C=CC(OCC=COC(C)=O)SC 310, N-H in N 449; formed C-N in CN 352, S-H in C=CC(S)OCC=COC(C)=O 366; ΔH 759 - 718 = 41 kJ/mol